# Calculated heats of reaction (isolated molecules, 298.15 K, ±2 kJ/mol)

reaction	type	heat of reaction (kJ/mol)
Brc1cnncn1 + ClCl (chlorine) ⇌ Clc1nncnc1Br + Cl (hydrogen chloride)	chlorination of the aromatic ring	-111